Computed electron affinities of radicals (isolated molecules, 298.15 K, from a machine-learned potential, ±2 kJ/mol)

radical                        anion                           electron affinity (kJ/mol)
[CH2]S(=O)(=O)c1ncno1          [CH2-]S(=O)(=O)c1ncno1          295
[NH]C(=O)C1CC1C=Cc1ccc(Cl)cc1  [NH-]C(=O)C1CC1C=Cc1ccc(Cl)cc1  292
NC(=O)[C]1CC1C=Cc1ccc(Cl)cc1   NC(=O)[C-]1CC1C=Cc1ccc(Cl)cc1   194
[CH2]C(=O)Oc1cnc(CO)nc1        [CH2-]C(=O)Oc1cnc(CO)nc1        258
CC(=O)Oc1cnc(C[O])nc1          CC(=O)Oc1cnc(C[O-])nc1          211
[CH2]C(=O)Nc1nccc(O)n1         [CH2-]C(=O)Nc1nccc(O)n1         199
CC(=O)[N]c1nccc(O)n1           CC(=O)[N-]c1nccc(O)n1           302
CC(=O)Nc1nccc([O])n1           CC(=O)Nc1nccc([O-])n1           359
CO[CH]C(=O)CO[N+](=O)[O-]      CO[CH-]C(=O)CO[N+](=O)[O-]      197
[CH2]C(=O)Nc1csc(C#N)n1        [CH2-]C(=O)Nc1csc(C#N)n1        226
CC(=O)[N]c1csc(C#N)n1          CC(=O)[N-]c1csc(C#N)n1          326